# Calculated bond dissociation enthalpy by substituent (gas phase, 298.15 K, machine-learned potential, ±1.9 kJ/mol)

substituent,molecule,product,bond dissociation enthalpy (kJ/mol)
chloromethyl,O=C(CO)C(O)CCl,O=[C]C(O)CCl + [CH2]O,349.8
H,O=C(CO)CO,O=[C]CO + [CH2]O,350.6
benzyl,O=C(CO)C(O)Cc1ccccc1,O=[C]C(O)Cc1ccccc1 + [CH2]O,350.6
ethyl,CCC(O)C(=O)CO,CCC(O)[C]=O + [CH2]O,350.6
fluoromethyl,O=C(CO)C(O)CF,O=[C]C(O)CF + [CH2]O,351.0
acetyl,CC(=O)C(O)C(=O)CO,CC(=O)C(O)[C]=O + [CH2]O,351.9
4-(trifluoromethyl)phenyl,O=C(CO)C(O)c1ccc(C(F)(F)F)cc1,O=[C]C(O)c1ccc(C(F)(F)F)cc1 + [CH2]O,354.7
trifluoromethyl,O=C(CO)C(O)C(F)(F)F,O=[C]C(O)C(F)(F)F + [CH2]O,355.1
2-thienyl,O=C(CO)C(O)c1cccs1,O=[C]C(O)c1cccs1 + [CH2]O,355.2
isopropenyl,C=C(C)C(O)C(=O)CO,C=C(C)C(O)[C]=O + [CH2]O,355.5
4-fluorophenyl,O=C(CO)C(O)c1ccc(F)cc1,O=[C]C(O)c1ccc(F)cc1 + [CH2]O,355.6
4-methylphenyl,Cc1ccc(C(O)C(=O)CO)cc1,Cc1ccc(C(O)[C]=O)cc1 + [CH2]O,356.1
dihydroxyboryl,O=C(CO)C(O)B(O)O,O=[C]C(O)B(O)O + [CH2]O,356.4
phenoxy,O=C(CO)C(O)Oc1ccccc1,O=[C]C(O)Oc1ccccc1 + [CH2]O,356.7
cyano,N#CC(O)C(=O)CO,N#CC(O)[C]=O + [CH2]O,357.9
methoxy,COC(O)C(=O)CO,COC(O)[C]=O + [CH2]O,357.9
trifluoromethoxy,O=C(CO)C(O)OC(F)(F)F,O=[C]C(O)OC(F)(F)F + [CH2]O,360.1
carboxy,O=C(O)C(O)C(=O)CO,O=[C]C(O)C(=O)O + [CH2]O,365.8